**Heats of reaction, calculated (isolated molecules, 298.15 K, ±3 kJ/mol)**

| reaction | type | reaction enthalpy (kJ/mol) |
| --- | --- | --- |
| OB(O)C1CN=NN1 + ClCl = OB(O)C1NN=NC1Cl + Cl | chlorination of a saturated carbon | -120.6 |
| OB(O)C1CN=NN1 + ClCl = OB(O)C1(Cl)CN=NN1 + Cl | chlorination of a saturated carbon | -121.3 |